# Reaction thermochemistry, calculated (gas phase, 298.15 K, ±0.8 kcal/mol)

reaction: ΔH (kcal/mol); ΔG (kcal/mol)
- CC(C)(C)c1cccnc1C1CC1 + O[N+](=O)[O-] ⇌ CC(C)(C)c1ccc([N+](=O)[O-])nc1C1CC1 + O: -30.6; -29.3
- CC(C)(C)c1cccnc1C1CC1 + ClCl ⇌ CC(C)(C)c1cc(Cl)cnc1C1CC1 + Cl: -29.1; -28.7
- COC(=O)c1ccc(-c2ccccc2)cn1 + O[N+](=O)[O-] ⇌ COC(=O)c1cc([N+](=O)[O-])c(-c2ccccc2)cn1 + O: -23.5; -22.2
- COC(=O)c1ccc(-c2ccccc2)cn1 + ClCl ⇌ COC(=O)c1ncc(-c2ccccc2)cc1Cl + Cl: -23.9; -23.5
- O=C(CC1CO1)OC(=O)CC(F)(F)F + C ⇌ CCC(F)(F)F + O=COC(=O)CC1CO1: 1.7; -1.7
- O=C(CC1CO1)OC(=O)CC(F)(F)F + O ⇌ O=C(O)CC(F)(F)F + O=C(O)CC1CO1: -10.6; -12.8
- COc1cc(Cc2ccn[nH]2)c(CNc2ncncn2)cc1Cl + ClCl ⇌ COc1c(Cl)cc(CNc2ncncn2)c(Cc2ccn[nH]2)c1Cl + Cl: -26.6; -25.9
- COc1cc(Cc2ccn[nH]2)c(CNc2ncncn2)cc1Cl + C ⇌ COc1cc(C)c(CNc2ncncn2)cc1Cl + Cc1ccn[nH]1: 5.0; 0.8
- Cc1ccc([SiH2]CC(N)=O)cc1 + C ⇌ CC[SiH2]c1ccc(C)cc1 + NC=O: 11.5; 8.8
- Cc1ccc([SiH2]CC(N)=O)cc1 + ClCl ⇌ Cc1ccc([SiH2]CC(N)=O)cc1Cl + Cl: -30.4; -29.2
- O=Cc1c[nH]c2cc(S)ccc12 + CO ⇌ COC(O)c1c[nH]c2cc(S)ccc12: -6.9; 5.6
- O=Cc1c[nH]c2cc(S)ccc12 + C#N ⇌ N#CC(O)c1c[nH]c2cc(S)ccc12: -6.9; 3.6